**Calculated conformers (isolated molecules, atoms numbered as in the SMILES, hydrogens last, from a machine-learned potential, ±0.4 kJ/mol)**

C=Cc1c(CNC)cccc1/C(=C/[C@@]1(Cl)C[C@H]2CO[C@H]2C1)NC:

conformer: shape | relative energy (kJ/mol)
- 1: C1-C2-C3-C4 -144°; C3-C4-C5-N6 67°; C4-C5-N6-C7 58°; C10-C11-C12-C13 69°; C12-C13-C14-Cl15 -61° | 0.00
- 2: C1-C2-C3-C4 144°; C3-C4-C5-N6 75°; C4-C5-N6-C7 175°; C10-C11-C12-C13 94°; C12-C13-C14-Cl15 63° | 2.38
- 3: C1-C2-C3-C4 42°; C3-C4-C5-N6 151°; C4-C5-N6-C7 -178°; C10-C11-C12-C13 67°; C12-C13-C14-Cl15 59° | 2.71
- 4: C1-C2-C3-C4 -42°; C3-C4-C5-N6 -154°; C4-C5-N6-C7 179°; C10-C11-C12-C13 118°; C12-C13-C14-Cl15 -56° | 6.28
- 5: C1-C2-C3-C4 143°; C3-C4-C5-N6 -165°; C4-C5-N6-C7 67°; C10-C11-C12-C13 -69°; C12-C13-C14-Cl15 62° | 8.12

C=Cc1c(Cc2c[nH]cc2NC)cc(P(C)C)cc1P(C)C:

- 1: C1-C2-C3-C4 46°; C3-C4-C5-C6 151°; C4-C5-C6-C7 119°; C9-C10-N11-C12 -13°; C13-C14-P15-C16 6° | 0.00
- 2: C1-C2-C3-C4 119°; C3-C4-C5-C6 74°; C4-C5-C6-C7 -125°; C9-C10-N11-C12 10°; C13-C14-P15-C16 52° | 1.46
- 3: C1-C2-C3-C4 -65°; C3-C4-C5-C6 174°; C4-C5-C6-C7 113°; C9-C10-N11-C12 -11°; C13-C14-P15-C16 -15° | 3.84
- 4: C1-C2-C3-C4 125°; C3-C4-C5-C6 78°; C4-C5-C6-C7 16°; C9-C10-N11-C12 11°; C13-C14-P15-C16 -40° | 8.09
- 5: C1-C2-C3-C4 -119°; C3-C4-C5-C6 81°; C4-C5-C6-C7 8°; C9-C10-N11-C12 10°; C13-C14-P15-C16 53° | 10.58

C=Cc1c(Cl)ccc(CO)c1S:

- 1: C1-C2-C3-C4 57°; C7-C8-C9-O10 -104°; C8-C9-O10-H20 -65°; C8-C11-S12-H21 -149° | 0.00
- 2: C1-C2-C3-C4 53°; C7-C8-C9-O10 112°; C8-C9-O10-H20 -180°; C8-C11-S12-H21 32° | 1.10
- 3: C1-C2-C3-C4 122°; C7-C8-C9-O10 -3°; C8-C9-O10-H20 179°; C8-C11-S12-H21 175° | 2.00
- 4: C1-C2-C3-C4 -59°; C7-C8-C9-O10 9°; C8-C9-O10-H20 73°; C8-C11-S12-H21 156° | 2.57
- 5: C1-C2-C3-C4 66°; C7-C8-C9-O10 104°; C8-C9-O10-H20 65°; C8-C11-S12-H21 -169° | 3.49

C=Cc1c(Cl)ccc(N)c1NO:

- 1: C1-C2-C3-C4 131°; C7-C8-N9-H18 21°; C8-C10-N11-O12 62°; C10-N11-O12-H21 49°; hydrogen bond N9-H···O12 2.12 Å | 0.00
- 2: C1-C2-C3-C4 131°; C7-C8-N9-H18 -33°; C8-C10-N11-O12 62°; C10-N11-O12-H21 44° | 1.58
- 3: C1-C2-C3-C4 44°; C7-C8-N9-H18 -13°; C8-C10-N11-O12 -66°; C10-N11-O12-H21 -115°; hydrogen bond N9-H···O12 2.19 Å | 3.13
- 4: C1-C2-C3-C4 143°; C7-C8-N9-H18 140°; C8-C10-N11-O12 62°; C10-N11-O12-H21 113°; hydrogen bond N9-H···O12 2.11 Å | 3.23
- 5: C1-C2-C3-C4 -134°; C7-C8-N9-H18 141°; C8-C10-N11-O12 69°; C10-N11-O12-H21 129°; hydrogen bond N9-H···O12 2.21 Å | 3.90

C=Cc1c(Cl)sc(C(C)=O)c1C(N)=O:

- 1: C1-C2-C3-C4 37°; S6-C7-C8-C9 -22°; C7-C11-C12-N13 42°; C11-C12-N13-H21 -173°; hydrogen bond N13-H···O10 1.84 Å | 0.00
- 2: C1-C2-C3-C4 -35°; S6-C7-C8-C9 178°; C7-C11-C12-N13 111°; C11-C12-N13-H21 9° | 0.44
- 3: C1-C2-C3-C4 155°; S6-C7-C8-C9 -11°; C7-C11-C12-N13 90°; C11-C12-N13-H21 -169° | 2.29
- 4: C1-C2-C3-C4 -151°; S6-C7-C8-C9 -21°; C7-C11-C12-N13 67°; C11-C12-N13-H21 -171°; hydrogen bond N13-H···O10 2.08 Å | 3.46

C=Cc1c(F)c(S(N)(=O)=O)cc2c(S)cccc12:

- 1: C1-C2-C3-C4 42°; C4-C6-S7-N8 58°; C6-S7-N8-H22 68°; C12-C13-S14-H25 49° | 0.00
- 2: C1-C2-C3-C4 134°; C4-C6-S7-N8 -57°; C6-S7-N8-H22 66°; C12-C13-S14-H25 -50° | 1.05
- 3: C1-C2-C3-C4 133°; C4-C6-S7-N8 -60°; C6-S7-N8-H22 110°; C12-C13-S14-H25 180° | 1.83
- 4: C1-C2-C3-C4 -132°; C4-C6-S7-N8 58°; C6-S7-N8-H22 -110°; C12-C13-S14-H25 -51° | 2.89
- 5: C1-C2-C3-C4 134°; C4-C6-S7-N8 -179°; C6-S7-N8-H22 115°; C12-C13-S14-H25 178° | 10.31